Bond lengths and angles (calculated, isolated molecules, atoms numbered as in the SMILES, hydrogens last):

**COC(=O)[C@@H]1CC[C@H](C(F)F)CC1**

bond	length (Å)
C1-O2	1.432
O2-C3	1.344
C3=O4	1.205
C3-C5	1.515
C5-C6	1.532
C6-C7	1.524
C7-C8	1.527
C8-C9	1.505
C9-F10	1.361
C9-F11	1.363
C8-C12	1.527
C12-C13	1.526
C13-C5	1.526
C1-H14	1.087
C1-H15	1.087
C1-H16	1.084
C5-H17	1.093
C6-H18	1.093
C6-H19	1.088
C7-H20	1.089
C7-H21	1.096
C8-H22	1.095
C9-H23	1.091
C12-H24	1.093
C12-H25	1.089
C13-H26	1.093
C13-H27	1.089

angle	value (degrees)
C1-O2-C3	114.4
O2-C3-O4	122.8
O2-C3-C5	111.4
O4-C3-C5	125.8
C3-C5-C6	111.7
C3-C5-C13	111.2
C6-C5-C13	110.8
C5-C6-C7	111.4
C6-C7-C8	110.8
C7-C8-C9	110.6
C7-C8-C12	110.8
C9-C8-C12	110.3
C8-C9-F10	110.6
C8-C9-F11	110.7

**COC(=O)[C@@H]1CC[C@@H](C(F)F)CC1**

bond	length (Å)
C1-O2	1.432
O2-C3	1.345
C3=O4	1.205
C3-C5	1.508
C5-C6	1.523
C6-C7	1.524
C7-C8	1.527
C8-C9	1.505
C9-F10	1.362
C9-F11	1.361
C8-C12	1.527
C12-C13	1.524
C13-C5	1.534
C1-H14	1.087
C1-H15	1.087
C1-H16	1.084
C5-H17	1.094
C6-H18	1.090
C6-H19	1.092
C7-H20	1.096
C7-H21	1.089
C8-H22	1.095
C9-H23	1.092
C12-H24	1.089
C12-H25	1.096
C13-H26	1.094
C13-H27	1.089

angle	value (degrees)
C1-O2-C3	114.4
O2-C3-O4	123.2
O2-C3-C5	111.2
O4-C3-C5	125.6
C3-C5-C6	111.3
C3-C5-C13	109.7
C6-C5-C13	110.7
C5-C6-C7	111.0
C6-C7-C8	111.1
C7-C8-C9	110.6
C7-C8-C12	110.7
C9-C8-C12	110.5
C8-C9-F10	110.6
C8-C9-F11	110.6

**COC(=O)[C@@H]1CC[C@H](C=O)CC1**

bond	length (Å)
C1-O2	1.432
O2-C3	1.345
C3=O4	1.205
C3-C5	1.507
C5-C6	1.535
C6-C7	1.526
C7-C8	1.524
C8-C9	1.510
C9=O10	1.207
C8-C11	1.532
C11-C12	1.525
C12-C5	1.523
C1-H13	1.087
C1-H14	1.087
C1-H15	1.084
C5-H16	1.094
C6-H17	1.090
C6-H18	1.092
C7-H19	1.089
C7-H20	1.093
C8-H21	1.097
C9-H22	1.108
C11-H23	1.092
C11-H24	1.092
C12-H25	1.090
C12-H26	1.093

angle	value (degrees)
C1-O2-C3	114.4
O2-C3-O4	123.2
O2-C3-C5	111.2
O4-C3-C5	125.6
C3-C5-C6	109.5
C3-C5-C12	111.2
C6-C5-C12	110.6
C5-C6-C7	111.0
C6-C7-C8	112.0
C7-C8-C9	112.6
C7-C8-C11	111.9
C9-C8-C11	110.0
C8-C9-O10	125.2
C8-C11-C12	111.5

**COC(=O)[C@@H]1CC[C@@H](C=O)CC1**

bond	length (Å)
C1-O2	1.432
O2-C3	1.344
C3=O4	1.205
C3-C5	1.507
C5-C6	1.524
C6-C7	1.524
C7-C8	1.533
C8-C9	1.504
C9=O10	1.207
C8-C11	1.520
C11-C12	1.524
C12-C5	1.535
C1-H13	1.084
C1-H14	1.087
C1-H15	1.087
C5-H16	1.094
C6-H17	1.090
C6-H18	1.092
C7-H19	1.094
C7-H20	1.092
C8-H21	1.099
C9-H22	1.107
C11-H23	1.090
C11-H24	1.093
C12-H25	1.094
C12-H26	1.090

angle	value (degrees)
C1-O2-C3	114.4
O2-C3-O4	123.2
O2-C3-C5	111.3
O4-C3-C5	125.5
C3-C5-C6	111.1
C3-C5-C12	109.6
C6-C5-C12	110.8
C5-C6-C7	110.8
C6-C7-C8	110.8
C7-C8-C9	109.5
C7-C8-C11	111.2
C9-C8-C11	112.8
C8-C9-O10	124.8
C8-C11-C12	111.0

**COC(=O)[C@@H]1CC[C@H](CC(=O)O)CC1**

bond	length (Å)
C1-O2	1.431
O2-C3	1.345
C3=O4	1.205
C3-C5	1.507
C5-C6	1.523
C6-C7	1.526
C7-C8	1.530
C8-C9	1.525
C9-C10	1.504
C10=O11	1.203
C10-O12	1.351
C8-C13	1.531
C13-C14	1.526
C14-C5	1.535
C1-H15	1.084
C1-H16	1.087
C1-H17	1.087
C5-H18	1.094
C6-H19	1.091
C6-H20	1.090
C7-H21	1.092
C7-H22	1.094
C8-H23	1.091
C9-H24	1.094
C9-H25	1.090
O12-H26	0.965
C13-H27	1.090
C13-H28	1.093
C14-H29	1.094
C14-H30	1.090

angle	value (degrees)
C1-O2-C3	114.5
O2-C3-O4	123.1
O2-C3-C5	111.2
O4-C3-C5	125.7
C3-C5-C6	111.5
C3-C5-C14	109.5
C6-C5-C14	110.8
C5-C6-C7	110.5
C6-C7-C8	112.7
C7-C8-C9	111.1
C7-C8-C13	109.8
C9-C8-C13	112.2
C8-C9-C10	113.2
C9-C10-O11	126.3

**COC(=O)[C@@H]1CC[C@@H](CC(=O)O)CC1**

bond	length (Å)
C1-O2	1.431
O2-C3	1.346
C3=O4	1.205
C3-C5	1.507
C5-C6	1.534
C6-C7	1.524
C7-C8	1.527
C8-C9	1.520
C9-C10	1.504
C10=O11	1.203
C10-O12	1.350
C8-C13	1.527
C13-C14	1.524
C14-C5	1.523
C1-H15	1.084
C1-H16	1.087
C1-H17	1.087
C5-H18	1.094
C6-H19	1.090
C6-H20	1.094
C7-H21	1.090
C7-H22	1.096
C8-H23	1.094
C9-H24	1.091
C9-H25	1.094
O12-H26	0.966
C13-H27	1.092
C13-H28	1.096
C14-H29	1.091
C14-H30	1.092

angle	value (degrees)
C1-O2-C3	114.4
O2-C3-O4	123.1
O2-C3-C5	111.3
O4-C3-C5	125.6
C3-C5-C6	109.3
C3-C5-C14	111.4
C6-C5-C14	110.5
C5-C6-C7	110.8
C6-C7-C8	111.7
C7-C8-C9	111.5
C7-C8-C13	110.2
C9-C8-C13	110.4
C8-C9-C10	113.6
C9-C10-O11	126.1